# Calculated conformers of CS/C(=C/P(C)C)N1[C@@H](S)[C@@H]1C#N (gas phase, atoms numbered as in the SMILES, hydrogens last, ±0.1 kcal/mol)

conformer: shape, energy above the lowest (kcal/mol)
1: C1-S2-C3-C4 124°; C3-C4-P5-C6 72°; S2-C3-N8-C9 -106°; N8-C9-S10-H25 -82°, 0.00
2: C1-S2-C3-C4 127°; C3-C4-P5-C6 123°; S2-C3-N8-C9 -44°; N8-C9-S10-H25 170°, 0.85
3: C1-S2-C3-C4 -115°; C3-C4-P5-C6 -177°; S2-C3-N8-C9 66°; N8-C9-S10-H25 -77°, 1.31
4: C1-S2-C3-C4 -131°; C3-C4-P5-C6 -124°; S2-C3-N8-C9 137°; N8-C9-S10-H25 -89°, 1.72
5: C1-S2-C3-C4 125°; C3-C4-P5-C6 81°; S2-C3-N8-C9 -36°; N8-C9-S10-H25 169°, 1.72